Reaction energies (computed, gas phase, 298.15 K, machine-learned potential, ±0.6 kcal/mol):

{"reaction": "CCC1CCC1=O + C#N (hydrogen cyanide) → CCC1CCC1(O)C#N", "type": "addition of hydrogen cyanide to the carbonyl group", "reaction_enthalpy_kcal_per_mol": -11.7}
{"reaction": "CN(C)C1CCC1=O + CN (methylamine) → CN=C1CCC1N(C)C + O (water)", "type": "imine formation with methylamine", "reaction_enthalpy_kcal_per_mol": -0.9}
{"reaction": "CP(C)C1CCC1=O + [H][H] (hydrogen) → CP(C)C1CCC1O", "type": "hydrogenation of the C=O bond", "reaction_enthalpy_kcal_per_mol": -11.9}